Acidities of O=C(COC(F)(F)F)OC(=O)CC(F)F, calculated (isolated molecules, 298.15 K, ±0.03 eV)

ion formed: atom, deprotonation enthalpy (eV)
- O=C([CH-]C(F)F)OC(=O)COC(F)(F)F: C, 14.476
- O=C([CH-]OC(F)(F)F)OC(=O)CC(F)F: C, 14.560